# Calculated electron affinities of radicals (gas phase, 298.15 K, machine-learned potential, ±0.03 eV)

radical: anion, electron affinity (eV)
N#C[C]1C(=O)NC(=O)C1c1ccccc1: N#C[C-]1C(=O)NC(=O)C1c1ccccc1, 3.282
N#CC1C(=O)[N]C(=O)C1c1ccccc1: N#CC1C(=O)[N-]C(=O)C1c1ccccc1, 4.778
N#CC1[C](c2ccccc2)C(=O)NC1=O: N#CC1C(=O)NC(=O)[C-]1c1ccccc1, 2.863